Calculated heats of reaction (isolated molecules, 298.15 K, from a machine-learned potential, ±0.6 kcal/mol):

| reaction | heat of reaction (kcal/mol) |
| --- | --- |
| CS(=O)(=O)C1CCCO1 + ClCl = CS(=O)(=O)C1CC(Cl)CO1 + Cl | -29.3 |